Cube of single atoms of S and Zn, Zn17S2, computed

Start (Å):
Zn (0.02, 0.10, 0.14); Zn (1.96, 0.04, -0.01); Zn (3.93, 0.05, -0.03); Zn (4.16, 1.80, -0.02); Zn (4.08, 3.77, -0.01); Zn (2.64, 4.30, -0.06); Zn (0.75, 4.11, 0.03); Zn (0.01, 2.97, 0.02); Zn (-0.03, -0.09, 3.02); Zn (2.80, 0.05, 4.24); Zn (4.20, 0.60, 4.15); Zn (4.16, 2.60, 4.10); Zn (3.82, 4.19, 4.19); Zn (1.77, 4.16, 4.21); Zn (0.04, 4.07, 4.10); Zn (0.00, 1.99, 4.26); S (4.07, -0.06, 2.17); Zn (4.17, 4.16, 2.12); S (0.10, 4.18, 2.05)

Relaxed: Zn17S2
Energy released: 64.5 eV, ±2%

Relaxed positions (Å):
Zn -0.65 0.83 1.28
Zn 1.92 0.12 0.46
Zn 4.64 1.07 1.81
Zn 1.51 2.50 1.72
Zn 3.31 2.40 0.07
Zn 3.04 4.86 0.67
Zn 0.96 5.61 -0.23
Zn -1.09 3.19 1.07
Zn 0.68 -0.95 2.35
Zn 3.11 -1.37 2.15
Zn 4.62 0.25 4.34
Zn 3.94 2.59 4.03
Zn 3.21 4.91 3.25
Zn 1.47 3.23 4.10
Zn 0.76 4.99 2.46
Zn 2.08 0.76 3.65
S 5.34 -1.07 2.57
Zn 4.84 3.60 1.90
S -1.01 5.47 1.03

Heated to 2200 K, 1.5 ps at each temperature: Zn4S, Zn2S and 11 Zn

Heart of single atoms of H, H20

Start (Å):
H -0.03 1.24 0.12
H 0.46 2.29 -0.03
H 1.56 2.83 0.05
H 2.76 2.75 -0.09
H 3.60 2.06 0.00
H 3.90 1.07 0.05
H 3.60 -0.23 0.01
H 2.74 -1.13 -0.06
H 1.93 -1.90 0.05
H 1.02 -2.63 -0.10
H 0.21 -3.71 -0.05
H -1.01 -2.68 -0.05
H -1.99 -1.97 -0.02
H -2.81 -1.14 -0.00
H -3.49 -0.28 -0.06
H -3.85 0.84 0.03
H -3.74 2.10 0.05
H -2.74 2.85 -0.06
H -1.57 2.87 -0.04
H -0.50 2.28 -0.05

Relaxed: 10 H2 (hydrogen)
Energy released: 1726 kJ/mol, ±2%

Relaxed positions (Å):
H -1.65 1.04 0.10
H 1.46 2.89 0.04
H 1.14 3.55 -0.03
H 4.38 3.51 -0.23
H 5.03 3.18 -0.15
H 5.35 0.35 -0.04
H 5.74 -0.24 0.18
H 3.17 -1.76 -0.00
H 2.78 -2.38 0.12
H 0.95 -4.55 -0.35
H 1.23 -5.16 -0.03
H -1.65 -3.52 0.10
H -1.72 -2.79 -0.03
H -3.89 -1.05 0.04
H -4.30 -0.47 -0.14
H -5.35 2.08 0.23
H -5.81 2.65 0.11
H -3.25 4.43 -0.16
H -2.53 4.26 -0.09
H -1.06 1.49 0.09

House of single atoms of Mg, Mg16

Start (Å):
Mg -4.85 0.00 -0.01
Mg -2.63 -0.02 0.02
Mg -0.33 0.04 -0.03
Mg 1.98 -0.03 0.02
Mg 4.20 -0.03 0.04
Mg 4.83 1.69 0.02
Mg 4.80 3.89 -0.07
Mg 4.88 6.21 -0.01
Mg 3.41 7.82 0.04
Mg 1.85 9.48 -0.04
Mg 0.15 11.00 0.03
Mg -1.49 9.88 0.07
Mg -2.99 8.22 0.07
Mg -4.51 6.68 -0.04
Mg -4.85 4.59 0.02
Mg -4.84 2.17 -0.03

Relaxed: Mg16
Energy released: 517 kcal/mol, ±2%

Relaxed positions (Å):
Mg -6.13 -1.72 0.01
Mg -2.98 -0.69 -0.04
Mg -0.14 -1.62 -0.01
Mg 2.69 -0.69 0.01
Mg 5.96 -1.62 -0.00
Mg 4.80 1.38 0.02
Mg 6.25 3.99 0.01
Mg 6.16 7.00 0.01
Mg 4.41 9.44 0.01
Mg 1.61 10.47 0.01
Mg -0.04 13.37 0.07
Mg -1.34 10.38 0.02
Mg -4.15 9.40 0.03
Mg -6.04 7.06 0.02
Mg -6.37 4.07 -0.00
Mg -5.10 1.37 -0.04

Heated to 2200 K, 1.5 ps at each temperature: Mg11 and 5 Mg

Snake of single atoms of C and F, C6F6

Start (Å):
F (-0.00, -0.03, -0.01); C (0.64, 1.04, -0.02); F (1.55, 1.59, 0.02); C (2.50, 0.76, -0.09); F (3.08, -0.19, -0.01); C (3.90, -1.19, -0.03); F (4.95, -1.64, -0.09); C (5.62, -0.73, -0.04); F (6.25, 0.28, 0.03); C (6.98, 1.38, 0.08); F (7.97, 1.43, 0.03); C (8.74, 0.51, -0.02)

Relaxed: C2F3, C3F and CF2
Energy released: 65.6 eV, ±2%

Relaxed positions (Å):
F -0.24 2.02 0.51
C 0.94 2.42 0.17
F 1.16 3.48 0.89
C 3.98 1.01 -0.42
F 3.32 0.10 0.23
C 5.59 -2.29 0.20
F 7.49 -3.89 -0.33
C 6.69 -2.90 -0.32
F 5.96 1.08 0.82
C 5.19 1.47 -0.18
F 5.77 2.39 -0.92
C 6.32 -1.69 -0.82

Snake of single atoms of C and F, C7F4

Start (Å):
C (0.02, 0.04, 0.07); C (0.53, 1.17, -0.07); C (1.54, 1.42, 0.01); C (2.53, 0.80, 0.08); C (3.72, -1.24, -0.00); C (4.67, -1.67, -0.08); F (5.49, -0.56, 0.06); F (6.17, 0.38, -0.01); F (6.77, 1.34, -0.03); F (7.82, 1.41, 0.01); C (8.47, 0.60, -0.07)

Relaxed: C6F, F2 (fluorine) and CF
Energy released: 5492 kJ/mol, ±2%

Relaxed positions (Å):
C -1.12 0.20 -0.23
C 0.16 0.10 -0.17
C 1.45 -0.22 -0.10
C 2.65 -0.51 -0.03
C 3.96 -0.81 0.04
C 5.14 -1.07 0.10
F 6.37 -1.34 0.16
F 6.12 1.89 -0.00
F 4.80 2.41 -0.10
F 9.47 2.04 0.13
C 8.72 1.02 0.15

Heated to 2200 K, 1.5 ps at each temperature: C6F2 and CF2 (difluorocarbene)

Star of single atoms of C, H and S, C9H6S6

Start (Å):
C -0.01 4.73 0.21
H -0.46 3.41 -0.00
H -0.88 1.97 0.00
C -1.21 0.79 0.00
H -1.62 -0.43 0.05
C -2.07 -1.79 0.07
S -2.43 -2.97 0.06
C -1.24 -2.60 -0.01
S -0.06 -1.86 -0.01
C 0.90 -1.09 -0.00
S 2.09 -0.40 -0.06
H 3.03 0.54 0.00
C 4.25 1.34 -0.06
S 1.98 1.45 0.14
S 0.60 1.46 -0.05
H -1.91 1.46 -0.03
C -3.33 1.41 -0.05
H -3.07 0.44 -0.00
S 1.14 -2.54 0.02
C 2.30 -3.51 -0.12
C 2.11 -1.60 0.03

Relaxed: C4H2S4, C2H4, C2S and CS
Energy released: 109.0 eV, ±2%

Relaxed positions (Å):
C 1.40 5.28 -0.59
H 1.77 6.09 -1.20
H -1.29 2.61 0.38
C -1.44 1.55 0.52
H -0.84 1.05 1.27
C -4.08 -2.90 0.27
S -5.17 -4.24 0.21
C -3.48 -4.17 0.56
S -0.53 -2.65 0.46
C 0.58 -1.55 0.23
S 1.91 0.63 -0.69
H 3.82 0.79 0.74
C 3.30 1.30 -0.06
S 3.81 2.82 -0.65
S 1.80 3.90 -0.09
H -2.95 1.37 -0.94
C -2.35 0.88 -0.19
H -2.50 -0.18 -0.04
S 1.79 -5.46 0.18
C 3.05 -6.19 -0.30
C 1.52 -0.70 0.14

Heated to 2200 K, 1.5 ps at each temperature: C5HS4, C2H4 (ethylene), CHS and CS